A distorted molecule, computed positions (Å), relaxed positions (Å), forces (meV/Å, ±9) and work on the way back, half of force times distance (meV). Atoms in the order of the SMILES, hydrogens last

N=C([SiH3])CN:

Positions:
N1 -1.059 -0.029 1.758
C2 -0.392 -0.110 0.765
Si3 0.407 1.592 -0.098
C4 0.046 -1.230 0.043
N5 0.095 -0.946 -1.435
H6 -1.054 0.821 2.280
H7 -0.364 2.126 -1.088
H8 0.425 2.589 1.093
H9 1.828 1.426 -0.269
H10 0.960 -1.589 0.122
H11 -0.746 -2.183 0.272
H12 0.661 -1.644 -1.979
H13 -0.799 -0.716 -1.811

Relaxed positions:
N1 -0.983 -0.111 1.829
C2 -0.274 -0.019 0.768
Si3 0.425 1.596 0.061
C4 0.026 -1.273 -0.012
N5 0.084 -0.935 -1.434
H6 -1.086 0.802 2.275
H7 -0.350 2.061 -1.102
H8 0.284 2.591 1.147
H9 1.847 1.456 -0.296
H10 1.018 -1.617 0.286
H11 -0.694 -2.049 0.257
H12 0.553 -1.656 -1.963
H13 -0.848 -0.845 -1.817

Forces:
N1 -2858 -1991 4790
C2 4058 5188 -3745
Si3 684 -1400 4138
C4 -6289 -4498 -3820
N5 1135 -99 606
H6 -334 963 -336
H7 -1223 909 -2059
H8 -363 -549 -744
H9 584 -130 -685
H10 4329 -1279 1909
H11 2038 2186 -383
H12 -1377 1072 874
H13 -385 -372 -545

Work:
N1 143
C2 470
Si3 332
C4 265
N5 -6
H6 -3
H7 -24
H8 5
H9 13
H10 300
H11 202
H12 75
H13 35

Sum of the work: 1807 meV. Energy above the relaxed shape: 1913 meV